Electron affinities of radicals (calculated, isolated molecules, 298.15 K, ±3 kJ/mol)

radical: anion, electron affinity (kJ/mol)
- CC(OCNC(=O)[N]C1CN1)Oc1nc(CNN)no1: CC(OCNC(=O)[N-]C1CN1)Oc1nc(CNN)no1, 289.3
- CC(OC[N]C(=O)NC1CN1)Oc1nc(CNN)no1: CC(OC[N-]C(=O)NC1CN1)Oc1nc(CNN)no1, 332.5